# Enthalpies of isomers of C8H10O (calculated, gas phase, 298.15 K, machine-learned potential, ±0.8 kJ/mol)

isomer	ΔH relative to the lowest isomer listed (kJ/mol)
O=C/C=C\C=C/C1CC1	18.6
O=C/C=C\C=C\C1CC1	11.1
O=C/C=C/C=C\C1CC1	8.1
O=C/C=C/C=C/C1CC1	0.0